Conformers (computed, gas phase, atoms numbered as in the SMILES, hydrogens last, from a machine-learned potential, ±0.4 kJ/mol):

**CO[C@H]1[C@H](NC(C)=O)C[C@@]1(C)F**

conformer: shape, energy above the lowest (kJ/mol)
- 1: C1-O2-C3-C4 -176°; C3-C4-N5-C6 -53°; C4-N5-C6-C7 177°, 0.0
- 2: C1-O2-C3-C4 82°; C3-C4-N5-C6 -54°; C4-N5-C6-C7 -178°, 5.1
- 3: C1-O2-C3-C4 -173°; C3-C4-N5-C6 -168°; C4-N5-C6-C7 -173°, 8.2
- 4: C1-O2-C3-C4 -33°; C3-C4-N5-C6 105°; C4-N5-C6-C7 -174°, 8.6
- 5: C1-O2-C3-C4 84°; C3-C4-N5-C6 77°; C4-N5-C6-C7 176°, 11.5

**CO[C@H]1[C@@H](NC(C)=O)C[C@@]1(C)F**

- 1: C1-O2-C3-C4 179°; C3-C4-N5-C6 -151°; C4-N5-C6-C7 177°, 0.0
- 2: C1-O2-C3-C4 178°; C3-C4-N5-C6 -141°; C4-N5-C6-C7 175°, 0.1
- 3: C1-O2-C3-C4 -173°; C3-C4-N5-C6 174°; C4-N5-C6-C7 179°, 5.8
- 4: C1-O2-C3-C4 77°; C3-C4-N5-C6 179°; C4-N5-C6-C7 -175°, 7.0
- 5: C1-O2-C3-C4 98°; C3-C4-N5-C6 -93°; C4-N5-C6-C7 173°, 10.2

**CC(C)(C)COC(=N)CCF**

- 1: C1-C2-C5-O6 179°; C2-C5-O6-C7 180°; C5-O6-C7-N8 1°; O6-C7-C9-C10 58°; C7-C9-C10-F11 63°, 0.0
- 2: C1-C2-C5-O6 179°; C2-C5-O6-C7 179°; C5-O6-C7-N8 0°; O6-C7-C9-C10 -64°; C7-C9-C10-F11 -180°, 1.3
- 3: C1-C2-C5-O6 -179°; C2-C5-O6-C7 -106°; C5-O6-C7-N8 -3°; O6-C7-C9-C10 -59°; C7-C9-C10-F11 -62°, 2.5
- 4: C1-C2-C5-O6 60°; C2-C5-O6-C7 -179°; C5-O6-C7-N8 0°; O6-C7-C9-C10 -123°; C7-C9-C10-F11 -68°, 3.5
- 5: C1-C2-C5-O6 -60°; C2-C5-O6-C7 -172°; C5-O6-C7-N8 -3°; O6-C7-C9-C10 -95°; C7-C9-C10-F11 63°, 6.3

**CN(C)[C@H](C=O)COC(F)(F)F**

- 1: C1-N2-C4-C5 76°; N2-C4-C5-O6 -138°; N2-C4-C7-O8 -63°; C4-C7-O8-C9 178°; C7-O8-C9-F10 -62°, 0.0
- 2: C1-N2-C4-C5 74°; N2-C4-C5-O6 -118°; N2-C4-C7-O8 -160°; C4-C7-O8-C9 -177°; C7-O8-C9-F10 -60°, 4.3
- 3: C1-N2-C4-C5 65°; N2-C4-C5-O6 -160°; N2-C4-C7-O8 64°; C4-C7-O8-C9 179°; C7-O8-C9-F10 61°, 5.0
- 4: C1-N2-C4-C5 167°; N2-C4-C5-O6 162°; N2-C4-C7-O8 58°; C4-C7-O8-C9 -174°; C7-O8-C9-F10 -57°, 5.1
- 5: C1-N2-C4-C5 -71°; N2-C4-C5-O6 -94°; N2-C4-C7-O8 -166°; C4-C7-O8-C9 -173°; C7-O8-C9-F10 61°, 10.4

**CC(=O)O[C@H]1N[C@H]1CO**

- 1: C1-C2-O4-C5 -178°; C2-O4-C5-N6 -142°; N6-C7-C8-O9 165°; C7-C8-O9-H18 -57°; hydrogen bond O9-H···O3 2.05 Å, 0.0
- 2: C1-C2-O4-C5 -176°; C2-O4-C5-N6 88°; N6-C7-C8-O9 -69°; C7-C8-O9-H18 58°, 3.2
- 3: C1-C2-O4-C5 171°; C2-O4-C5-N6 -135°; N6-C7-C8-O9 32°; C7-C8-O9-H18 -36°; hydrogen bond O9-H···N6 2.21 Å, 4.6
- 4: C1-C2-O4-C5 -180°; C2-O4-C5-N6 -161°; N6-C7-C8-O9 -68°; C7-C8-O9-H18 57°, 6.8
- 5: C1-C2-O4-C5 -178°; C2-O4-C5-N6 87°; N6-C7-C8-O9 15°; C7-C8-O9-H18 -20°; hydrogen bond O9-H···N6 2.05 Å, 6.9

18
CC(=O)O[C@H]1N[C@H]1CO conformer 1, 0.0 kJ/mol
C 0.8854 -2.5364 0.7961
C 0.4490 -1.1092 0.9086
O -0.4461 -0.7040 1.6087
O 1.1822 -0.3183 0.1032
C 0.8858 1.0611 0.1475
N 0.9740 1.6813 -1.1448
C -0.3353 1.6090 -0.4667
C -1.3721 0.7257 -1.1004
O -2.4303 0.4636 -0.2035
H 0.3284 -3.1410 1.5021
H 1.9533 -2.6138 0.9849
H 0.7040 -2.8853 -0.2188
H 1.3140 1.5430 1.0150
H 1.3843 2.6034 -1.0804
H -0.7281 2.5111 -0.0131
H -0.8985 -0.1909 -1.4638
H -1.8084 1.2332 -1.9589
H -2.0415 0.0674 0.5842

18
CC(=O)O[C@H]1N[C@H]1CO conformer 2, 3.2 kJ/mol
C -1.1229 2.3610 -1.5987
C -0.2394 1.9600 -0.4594
O 0.0898 2.6560 0.4619
O 0.1576 0.6673 -0.5902
C 0.9171 0.1946 0.4899
N 0.1561 -0.3631 1.5811
C 0.9666 -1.2557 0.7161
C 0.1372 -2.2238 -0.0757
O -0.4559 -3.1836 0.7801
H -0.6695 2.0748 -2.5441
H -1.2936 3.4306 -1.5636
H -2.0713 1.8335 -1.5112
H 1.7723 0.8146 0.7129
H 0.6076 -0.1698 2.4660
H 1.8829 -1.6514 1.1355
H 0.7640 -2.7767 -0.7728
H -0.6185 -1.6800 -0.6431
H -0.9801 -2.6883 1.4154

18
CC(=O)O[C@H]1N[C@H]1CO conformer 3, 4.6 kJ/mol
C 0.2227 0.1114 2.7212
C 0.8012 0.1724 1.3443
O 1.4476 1.0762 0.8864
O 0.4765 -0.9402 0.6407
C 0.8001 -0.9007 -0.7231
N -0.2619 -1.3887 -1.5710
C 0.1489 0.0284 -1.6588
C -0.9122 1.0259 -1.2645
O -1.7739 0.5386 -0.2611
H -0.8421 0.3266 2.6398
H 0.6992 0.8558 3.3487
H 0.3364 -0.8835 3.1427
H 1.8160 -1.2131 -0.9221
H 0.0907 -1.9527 -2.3320
H 0.7509 0.3289 -2.5083
H -0.4353 1.9264 -0.8811
H -1.4782 1.2911 -2.1638
H -1.8868 -0.4028 -0.4382

18
CC(=O)O[C@H]1N[C@H]1CO conformer 4, 6.8 kJ/mol
C -0.8151 2.8676 -0.0455
C -0.9659 1.4548 -0.5192
O -2.0029 0.8874 -0.7389
O 0.2454 0.8687 -0.6678
C 0.1953 -0.4639 -1.1160
N 1.4126 -1.1798 -0.8534
C 0.1620 -1.5815 -0.1589
C 0.2146 -1.3657 1.3243
O 1.1393 -2.2517 1.9279
H -0.3976 2.8654 0.9598
H -1.7845 3.3516 -0.0412
H -0.1221 3.4032 -0.6895
H -0.3005 -0.5669 -2.0703
H 1.6327 -1.8011 -1.6207
H -0.3190 -2.4923 -0.4920
H 0.4771 -0.3268 1.5337
H -0.7554 -1.5773 1.7692
H 1.9842 -2.0915 1.4983

**CC(=O)O[C@H]1N[C@@H]1CO**

- 1: C1-C2-O4-C5 -179°; C2-O4-C5-N6 -158°; N6-C7-C8-O9 -32°; C7-C8-O9-H18 44°; hydrogen bond O9-H···N6 2.21 Å, 0.0
- 2: C1-C2-O4-C5 -180°; C2-O4-C5-N6 -154°; N6-C7-C8-O9 -154°; C7-C8-O9-H18 43°, 1.7
- 3: C1-C2-O4-C5 -179°; C2-O4-C5-N6 -166°; N6-C7-C8-O9 67°; C7-C8-O9-H18 -56°, 2.5
- 4: C1-C2-O4-C5 180°; C2-O4-C5-N6 -161°; N6-C7-C8-O9 -44°; C7-C8-O9-H18 -83°, 3.9
- 5: C1-C2-O4-C5 179°; C2-O4-C5-N6 -155°; N6-C7-C8-O9 -34°; C7-C8-O9-H18 -176°, 5.4

18
CC(=O)O[C@H]1N[C@@H]1CO conformer 1, 0.0 kJ/mol
C -2.3727 -2.2468 -0.0909
C -1.5007 -1.0902 -0.4708
O -1.2533 -0.7237 -1.5869
O -0.9994 -0.4812 0.6340
C -0.1789 0.6336 0.3631
N 0.7345 0.9685 1.4320
C 1.2519 0.3885 0.1663
C 2.1095 1.3280 -0.6401
O 1.6896 2.6646 -0.4865
H -1.7876 -2.9780 0.4631
H -3.1756 -1.9051 0.5582
H -2.7798 -2.6976 -0.9882
H -0.6922 1.4511 -0.1203
H 0.6845 0.2625 2.1566
H 1.5575 -0.6501 0.1883
H 3.1546 1.2079 -0.3361
H 2.0310 1.0827 -1.6979
H 1.5269 2.7852 0.4561

18
CC(=O)O[C@H]1N[C@@H]1CO conformer 2, 1.7 kJ/mol
C 0.9857 0.0169 2.9324
C 0.7794 -0.2821 1.4812
O 1.6452 -0.4384 0.6598
O -0.5401 -0.3571 1.1805
C -0.7825 -0.6410 -0.1793
N -2.0325 -0.1805 -0.7250
C -0.7671 0.4804 -1.1244
C -0.2567 0.2578 -2.5145
O 1.1487 0.4253 -2.5421
H 2.0456 -0.0002 3.1566
H 0.5729 0.9977 3.1604
H 0.4559 -0.7141 3.5384
H -0.4649 -1.6332 -0.4687
H -2.5158 0.3900 -0.0408
H -0.5573 1.4501 -0.6897
H -0.5553 -0.7405 -2.8475
H -0.6728 0.9832 -3.2115
H 1.5117 -0.0143 -1.7657

18
CC(=O)O[C@H]1N[C@@H]1CO conformer 3, 2.5 kJ/mol
C -2.6053 -0.3865 2.0390
C -1.1730 -0.3421 1.6055
O -0.2300 -0.0522 2.2901
O -1.0572 -0.6837 0.2967
C 0.2639 -0.6872 -0.1933
N 0.3642 -0.7373 -1.6298
C 0.7296 0.5105 -0.9036
C 2.1860 0.8494 -1.0091
O 2.5279 1.1967 -2.3370
H -3.1848 0.3247 1.4541
H -2.6709 -0.1440 3.0931
H -3.0133 -1.3774 1.8526
H 0.9333 -1.3156 0.3752
H -0.5635 -0.6473 -2.0285
H 0.0251 1.3296 -0.9676
H 2.4257 1.7097 -0.3883
H 2.7804 -0.0009 -0.6630
H 2.2618 0.4535 -2.8860

18
CC(=O)O[C@H]1N[C@@H]1CO conformer 4, 3.9 kJ/mol
C -2.1298 2.5148 0.1048
C -1.4675 1.1800 0.2574
O -1.6285 0.4135 1.1725
O -0.6426 0.9306 -0.7810
C 0.0227 -0.3089 -0.6979
N 1.1824 -0.3860 -1.5426
C 1.3480 -0.3814 -0.0752
C 1.8030 -1.6235 0.6440
O 1.1545 -2.7940 0.1747
H -2.6568 2.5580 -0.8453
H -1.3718 3.2953 0.0967
H -2.8180 2.6714 0.9271
H -0.6539 -1.1487 -0.6478
H 1.2637 -1.3377 -1.8871
H 1.7664 0.5455 0.2969
H 1.6543 -1.4923 1.7177
H 2.8676 -1.7756 0.4690
H 0.3061 -2.8611 0.6160